# Conformers of O=Cc1ccc(N(CCO)C(=O)c2cccnn2)cc1 (computed, gas phase, atoms numbered as in the SMILES, hydrogens last, from a machine-learned potential, ±0.4 kJ/mol)

{"conformer": "1", "shape": "O1-C2-C3-C4 179°; C5-C6-N7-C8 -49°; C6-N7-C8-C9 116°; N7-C8-C9-O10 -57°; C8-C9-O10-H28 74°", "relative_energy_kj_per_mol": 0.0}
{"conformer": "2", "shape": "O1-C2-C3-C4 0°; C5-C6-N7-C8 122°; C6-N7-C8-C9 116°; N7-C8-C9-O10 -69°; C8-C9-O10-H28 160°", "relative_energy_kj_per_mol": 3.1}
{"conformer": "3", "shape": "O1-C2-C3-C4 0°; C5-C6-N7-C8 115°; C6-N7-C8-C9 124°; N7-C8-C9-O10 94°; C8-C9-O10-H28 -48°; hydrogen bond O10-H···O12 1.90 Å", "relative_energy_kj_per_mol": 4.4}
{"conformer": "4", "shape": "O1-C2-C3-C4 -1°; C5-C6-N7-C8 64°; C6-N7-C8-C9 91°; N7-C8-C9-O10 -58°; C8-C9-O10-H28 -65°", "relative_energy_kj_per_mol": 7.6}
{"conformer": "5", "shape": "O1-C2-C3-C4 0°; C5-C6-N7-C8 -54°; C6-N7-C8-C9 112°; N7-C8-C9-O10 177°; C8-C9-O10-H28 -76°", "relative_energy_kj_per_mol": 10.2}